Computed effects of one substituent (isolated molecules, 298.15 K, ±2 kJ/mol):

Bond dissociation enthalpy:

| substituent | molecule | product | bond dissociation enthalpy (kJ/mol) |
| --- | --- | --- | --- |
| aminomethyl | NCCC(=O)NC[N+](=O)[O-] | [CH2]CN + O=[C]NC[N+](=O)[O-] | 397.6 |
| methoxycarbonyl | COC(=O)CC(=O)NC[N+](=O)[O-] | [CH2]C(=O)OC + O=[C]NC[N+](=O)[O-] | 367.0 |
| ethynyl | C#CCC(=O)NC[N+](=O)[O-] | C#C[CH2] + O=[C]NC[N+](=O)[O-] | 332.6 |
| methylthio | CSCC(=O)NC[N+](=O)[O-] | [CH2]SC + O=[C]NC[N+](=O)[O-] | 356.6 |
| amino | NCC(=O)NC[N+](=O)[O-] | [CH2]N + O=[C]NC[N+](=O)[O-] | 359.6 |
| methyl | CCC(=O)NC[N+](=O)[O-] | [CH2]C + O=[C]NC[N+](=O)[O-] | 378.9 |
| ethyl | CCCC(=O)NC[N+](=O)[O-] | [CH2]CC + O=[C]NC[N+](=O)[O-] | 381.2 |
| nitro | O=C(C[N+](=O)[O-])NC[N+](=O)[O-] | O=[C]NC[N+](=O)[O-] + [CH2][N+](=O)[O-] | 363.8 |
| dimethoxyphosphoryloxy | COP(=O)(OC)OCC(=O)NC[N+](=O)[O-] | [CH2]OP(=O)(OC)OC + O=[C]NC[N+](=O)[O-] | 386.6 |
| vinyl | C=CCC(=O)NC[N+](=O)[O-] | [CH2]C=C + O=[C]NC[N+](=O)[O-] | 320.1 |
| formyl | O=CCC(=O)NC[N+](=O)[O-] | [CH2]C=O + O=[C]NC[N+](=O)[O-] | 350.0 |
| methoxy | COCC(=O)NC[N+](=O)[O-] | [CH2]OC + O=[C]NC[N+](=O)[O-] | 368.6 |

| substituent | molecule | product | bond dissociation enthalpy (kJ/mol) |
| --- | --- | --- | --- |
| dimethylamino | CN(C)C(NC(=O)c1ccccc1)C(C)(C)C | CN(C)C([N]C(=O)c1ccccc1)C(C)(C)C + [H] | 435.0 |
| methyl | CC(NC(=O)c1ccccc1)C(C)(C)C | CC([N]C(=O)c1ccccc1)C(C)(C)C + [H] | 440.3 |
| amino | CC(C)(C)C(N)NC(=O)c1ccccc1 | CC(C)(C)C(N)[N]C(=O)c1ccccc1 + [H] | 434.2 |
| acetamido | CC(=O)NC(NC(=O)c1ccccc1)C(C)(C)C | CC(=O)NC([N]C(=O)c1ccccc1)C(C)(C)C + [H] | 439.8 |
| trifluoromethyl | CC(C)(C)C(NC(=O)c1ccccc1)C(F)(F)F | CC(C)(C)C([N]C(=O)c1ccccc1)C(F)(F)F + [H] | 448.5 |
| hydroxymethyl | CC(C)(C)C(CO)NC(=O)c1ccccc1 | CC(C)(C)C(CO)[N]C(=O)c1ccccc1 + [H] | 435.3 |
| formyl | CC(C)(C)C(C=O)NC(=O)c1ccccc1 | CC(C)(C)C(C=O)[N]C(=O)c1ccccc1 + [H] | 453.2 |
| cyclopropyl | CC(C)(C)C(NC(=O)c1ccccc1)C1CC1 | CC(C)(C)C([N]C(=O)c1ccccc1)C1CC1 + [H] | 438.3 |
| aminomethyl | CC(C)(C)C(CN)NC(=O)c1ccccc1 | CC(C)(C)C(CN)[N]C(=O)c1ccccc1 + [H] | 440.3 |
| acetoxy | CC(=O)OC(NC(=O)c1ccccc1)C(C)(C)C | CC(=O)OC([N]C(=O)c1ccccc1)C(C)(C)C + [H] | 444.5 |
| chloro | CC(C)(C)C(Cl)NC(=O)c1ccccc1 | CC(C)(C)C(Cl)[N]C(=O)c1ccccc1 + [H] | 446.6 |
| methylthio | CSC(NC(=O)c1ccccc1)C(C)(C)C | CSC([N]C(=O)c1ccccc1)C(C)(C)C + [H] | 431.9 |

Proton affinity:

| substituent | molecule | product | proton affinity (kJ/mol) |
| --- | --- | --- | --- |
| fluoro | CS(=O)(=O)c1nc(F)co1 | CS(=O)(=O)c1[nH+]c(F)co1 | 818.5 |
| acetamido | CC(=O)Nc1coc(S(C)(=O)=O)n1 | CC(=O)Nc1coc(S(C)(=O)=O)[nH+]1 | 876.8 |
| hydroxy | CS(=O)(=O)c1nc(O)co1 | CS(=O)(=O)c1[nH+]c(O)co1 | 848.5 |
| acetyl | CC(=O)c1coc(S(C)(=O)=O)n1 | CC(=O)c1coc(S(C)(=O)=O)[nH+]1 | 856.4 |
| cyclopropyl | CS(=O)(=O)c1nc(C2CC2)co1 | CS(=O)(=O)c1[nH+]c(C2CC2)co1 | 879.6 |
| H | CS(=O)(=O)c1ncco1 | CS(=O)(=O)c1[nH+]cco1 | 858.5 |
| methylthio | CSc1coc(S(C)(=O)=O)n1 | CSc1coc(S(C)(=O)=O)[nH+]1 | 870.5 |
| benzyl | CS(=O)(=O)c1nc(Cc2ccccc2)co1 | CS(=O)(=O)c1[nH+]c(Cc2ccccc2)co1 | 894.8 |
| phenyl | CS(=O)(=O)c1nc(-c2ccccc2)co1 | CS(=O)(=O)c1[nH+]c(-c2ccccc2)co1 | 881.0 |
| methoxy | COc1coc(S(C)(=O)=O)n1 | COc1coc(S(C)(=O)=O)[nH+]1 | 870.4 |
| nitro | CS(=O)(=O)c1nc([N+](=O)[O-])co1 | CS(=O)(=O)c1[nH+]c([N+](=O)[O-])co1 | 799.3 |
| vinyl | C=Cc1coc(S(C)(=O)=O)n1 | C=Cc1coc(S(C)(=O)=O)[nH+]1 | 869.1 |